Enthalpies of homolysis of CSC1CCN(CN)CC1, computed (isolated molecules, 298.15 K, ±0.5 kcal/mol)

| bond | radicals formed | enthalpy of homolysis (kcal/mol) |
| --- | --- | --- |
| C-H | CSC1[CH]CN(CN)CC1 + [H] | 100.6 |
| N-H | CSC1CCN(C[NH])CC1 + [H] | 100.0 |
| C-H | [CH2]SC1CCN(CN)CC1 + [H] | 93.2 |
| C-H | CS[C]1CCN(CN)CC1 + [H] | 92.7 |
| C-H | CSC1C[CH]N(CN)CC1 + [H] | 91.9 |
| C-H | CSC1CCN([CH]N)CC1 + [H] | 91.8 |
| C-N | [CH2]N1CCC(SC)CC1 + [NH2] | 80.1 |
| C-N | CSC1CC[N]CC1 + [CH2]N | 76.7 |
| C-S | [CH3] + NCN1CCC([S])CC1 | 73.3 |
| C-S | C[S] + NCN1CC[CH]CC1 | 72.4 |